## Conformers (computed, gas phase, atoms numbered as in the SMILES, hydrogens last, from a machine-learned potential, ±0.4 kJ/mol)

### CN[C@]1(B(O)O)CC[C@H](S(C)(=O)=O)CS1

conformer,shape,relative energy (kJ/mol)
1,C1-N2-C3-B4 -74°; N2-C3-B4-O5 -25°; C3-B4-O5-H20 4°; C3-B4-O6-H21 177°; C8-C9-S10-C11 171°; N2 on C3 axial; B4 on C3 equatorial; S10 on C9 equatorial; hydrogen bond O5-H···N2 2.20 Å,0.0
2,C1-N2-C3-B4 70°; N2-C3-B4-O5 170°; C3-B4-O5-H20 -7°; C3-B4-O6-H21 178°; C8-C9-S10-C11 -61°; N2 on C3 axial; B4 on C3 equatorial; S10 on C9 equatorial,13.3
3,C1-N2-C3-B4 -177°; N2-C3-B4-O5 -32°; C3-B4-O5-H20 3°; C3-B4-O6-H21 -7°; C8-C9-S10-C11 177°; hydrogen bond O5-H···N2 2.28 Å,17.2
4,C1-N2-C3-B4 172°; N2-C3-B4-O5 -11°; C3-B4-O5-H20 -4°; C3-B4-O6-H21 178°; C8-C9-S10-C11 -68°; hydrogen bond O5-H···N2 2.19 Å,23.0
5,C1-N2-C3-B4 64°; N2-C3-B4-O5 -145°; C3-B4-O5-H20 -178°; C3-B4-O6-H21 178°; C8-C9-S10-C11 173°; N2 on C3 axial; B4 on C3 equatorial; S10 on C9 equatorial,28.1

### CN[C@]1(B(O)O)N[C@@H]1OCN(C)c1ccncc1Br

conformer,shape,relative energy (kJ/mol)
1,C1-N2-C3-B4 85°; N2-C3-B4-O5 6°; C3-B4-O5-H24 169°; C3-B4-O6-H25 -177°; N7-C8-O9-C10 179°,0.0
2,C1-N2-C3-B4 -78°; N2-C3-B4-O5 -18°; C3-B4-O5-H24 -1°; C3-B4-O6-H25 -8°; N7-C8-O9-C10 -172°; hydrogen bond O5-H···N2 2.25 Å,6.5
3,C1-N2-C3-B4 70°; N2-C3-B4-O5 -171°; C3-B4-O5-H24 -179°; C3-B4-O6-H25 -3°; N7-C8-O9-C10 93°,10.4
4,C1-N2-C3-B4 137°; N2-C3-B4-O5 140°; C3-B4-O5-H24 -9°; C3-B4-O6-H25 -5°; N7-C8-O9-C10 -148°,36.7

### CN[C@]1(Br)[C@H](F)CO[C@H]2CN[C@@H](CN)[C@]21Cl

conformer,shape,relative energy (kJ/mol)
1,C1-N2-C3-Br4 56°; N11-C12-C13-N14 -56°; C12-C13-N14-H31 173°; N2 on C3 axial; Br4 on C3 equatorial; F6 on C5 equatorial; C10 on C9 equatorial; C12 on C15 axial; Cl16 on C15 equatorial; hydrogen bond N11-H···N14 2.28 Å,0.0
2,C1-N2-C3-Br4 58°; N11-C12-C13-N14 -173°; C12-C13-N14-H31 166°; N2 on C3 axial; Br4 on C3 equatorial; F6 on C5 equatorial; C10 on C9 equatorial; C12 on C15 axial; Cl16 on C15 equatorial,6.6
3,C1-N2-C3-Br4 -48°; N11-C12-C13-N14 -55°; C12-C13-N14-H31 173°; N2 on C3 axial; Br4 on C3 equatorial; F6 on C5 equatorial; C10 on C9 equatorial; C12 on C15 axial; Cl16 on C15 equatorial; hydrogen bond N11-H···N14 2.28 Å,12.4
4,C1-N2-C3-Br4 57°; N11-C12-C13-N14 -149°; C12-C13-N14-H31 -62°; N2 on C3 axial; Br4 on C3 equatorial; F6 on C5 equatorial; C10 on C9 equatorial; C12 on C15 axial; Cl16 on C15 equatorial,13.9
5,C1-N2-C3-Br4 63°; N11-C12-C13-N14 -177°; C12-C13-N14-H31 55°; hydrogen bond N2-H···N14 1.96 Å,20.7